## Reaction enthalpies from bond strengths (calculated, gas phase, 298.15 K, bond dissociation enthalpies in kcal/mol, machine-learned potential, ±0.6 kcal/mol)

O=[N+]([O-])c1ccc(C2CC=CCC2)cc1 + [H][H] → O=[NH+][O-] + C1=CCC(c2ccccc2)CC1: ΔH -4.8 kcal/mol
  broken: N-C in O=[N+]([O-])c1ccc(C2CC=CCC2)cc1 74.4, H-H in [H][H] 104.1
  formed: N-H in O=[NH+][O-] 70.4, C-H in C1=CCC(c2ccccc2)CC1 112.9